Computed geometry and vibrations of C=CCC(=O)Nc1cccc(C(C)C)c1, C13H17NO (gas phase, Å, at the energy minimum)

Frequencies (harmonic, cm-1): 24, 29, 60, 66, 76, 122, 128, 196, 230, 233, 249, 263, 276, 322, 361, 388, 395, 470, 473, 517, 580, 588, 620, 629, 648, 713, 715, 789, 811, 877, 878, 918, 925, 926, 932, 950, 974, 978, 1001, 1004, 1017, 1028, 1069, 1118, 1126, 1141, 1177, 1190, 1212, 1231, 1272, 1291, 1305, 1325, 1330, 1349, 1350, 1371, 1402, 1421, 1453, 1459, 1476, 1492, 1497, 1509, 1514, 1531, 1583, 1641, 1660, 1689, 1755, 3031, 3032, 3034, 3052, 3106, 3111, 3115, 3116, 3118, 3142, 3147, 3156, 3177, 3196, 3238, 3257, 3599
Zero-point energy: 171.5 kcal/mol
Entropy at 298.15 K (vibrations below 60 cm^-1 counted as 60): 522.9 J/(mol K)
Rotational constants (GHz): 1.079, 0.287, 0.240

32
C=CCC(=O)Nc1cccc(C(C)C)c1 C13H17NO
C 4.07 1.95 1.56
C 3.27 1.47 2.52
C 2.08 2.21 3.06
C 0.73 1.60 2.71
O -0.23 1.71 3.46
N 0.70 0.97 1.50
C -0.39 0.36 0.85
C -1.67 0.30 1.39
C -2.67 -0.33 0.66
C -2.42 -0.90 -0.58
C -1.14 -0.84 -1.13
C -0.84 -1.45 -2.48
C -1.08 -2.96 -2.47
C -1.65 -0.78 -3.58
C -0.14 -0.21 -0.40
H 4.91 1.38 1.20
H 3.90 2.93 1.13
H 3.47 0.49 2.93
H 2.08 3.23 2.69
H 2.11 2.25 4.15
H 1.57 0.95 1.00
H -1.87 0.73 2.36
H -3.67 -0.38 1.08
H -3.22 -1.38 -1.12
H 0.22 -1.28 -2.68
H -2.13 -3.18 -2.29
H -0.49 -3.45 -1.69
H -0.81 -3.39 -3.43
H -2.72 -0.93 -3.42
H -1.40 -1.21 -4.55
H -1.46 0.29 -3.61
H 0.86 -0.16 -0.81